**Computed acidities (isolated molecules, 298.15 K, ±2 kJ/mol)**

**CC(=O)C=CC(C)C**

ion formed: atom, deprotonation enthalpy (kJ/mol)
[CH2-]C(=O)C=CC(C)C: C, 1528

**CS(=O)(=O)OCCC1CO1**

[CH2-]S(=O)(=O)OCCC1CO1: C, 1509

**CSCNC(=O)OCC#N**

CSC[N-]C(=O)OCC#N: N, 1438
CSCNC(=O)O[CH-]C#N: C, 1525

**CC(=O)c1cc([N+](=O)[O-])ccn1**

[CH2-]C(=O)c1cc([N+](=O)[O-])ccn1: C, 1474

**CC(=O)OCSCC(N)=O**

[CH2-]C(=O)OCSCC(N)=O: C, 1471
CC(=O)OCSCC([NH-])=O: N, 1480
CC(=O)OCS[CH-]C(N)=O: C, 1490